## Conformers, calculated (gas phase, atoms numbered as in the SMILES, hydrogens last, ±0.1 kcal/mol)

### O[C@H](c1cncs1)[C@H]1CCCCC[C@@H]2SCC[C@@H]3NCCC[C@]321

conformer: shape, ΔE (kcal/mol)
- 1: H24-O1-C2-C3 -171°; O1-C2-C3-C4 128°; O1-C2-C8-C9 175°; hydrogen bond O1-H···N19 1.74 Å, 0.00
- 2: H24-O1-C2-C3 70°; O1-C2-C3-C4 179°; O1-C2-C8-C9 -80°; hydrogen bond O1-H···N19 1.76 Å, 0.38
- 3: H24-O1-C2-C3 -45°; O1-C2-C3-C4 116°; O1-C2-C8-C9 63°, 3.13
- 4: H24-O1-C2-C3 -40°; O1-C2-C3-C4 -75°; O1-C2-C8-C9 59°, 5.12
- 5: H24-O1-C2-C3 177°; O1-C2-C3-C4 -32°; O1-C2-C8-C9 63°, 7.93

### O[C@H](c1cnn[nH]1)N1CCCCC1

- 1: H14-O1-C2-C3 47°; O1-C2-C3-C4 21°; O1-C2-N8-C9 -70°; C2 on N8 equatorial, 0.00
- 2: H14-O1-C2-C3 168°; O1-C2-C3-C4 166°; O1-C2-N8-C9 -161°; C2 on N8 equatorial, 0.05
- 3: H14-O1-C2-C3 -164°; O1-C2-C3-C4 -170°; O1-C2-N8-C9 -71°; C2 on N8 equatorial, 0.24
- 4: H14-O1-C2-C3 53°; O1-C2-C3-C4 91°; O1-C2-N8-C9 -174°; C2 on N8 equatorial, 2.37
- 5: H14-O1-C2-C3 57°; O1-C2-C3-C4 -91°; O1-C2-N8-C9 -53°; C2 on N8 equatorial, 3.44

### O[C@H](c1cnnc2c1OC[C@H](S)C2)[C@]1(Cl)CCCO1

- 1: H20-O1-C2-C3 176°; O1-C2-C3-C4 -39°; C10-C11-S12-H26 -69°; O1-C2-C14-Cl15 -175°, 0.00
- 2: H20-O1-C2-C3 177°; O1-C2-C3-C4 -39°; C10-C11-S12-H26 69°; O1-C2-C14-Cl15 -175°, 0.14
- 3: H20-O1-C2-C3 170°; O1-C2-C3-C4 -37°; C10-C11-S12-H26 -69°; O1-C2-C14-Cl15 -60°, 0.47
- 4: H20-O1-C2-C3 46°; O1-C2-C3-C4 148°; C10-C11-S12-H26 70°; O1-C2-C14-Cl15 68°, 0.56
- 5: H20-O1-C2-C3 170°; O1-C2-C3-C4 -38°; C10-C11-S12-H26 68°; O1-C2-C14-Cl15 -60°, 0.69

### O[C@H](c1cnnc2c1OC[C@@H](S)C2)[C@]1(Cl)CCCO1

- 1: H20-O1-C2-C3 177°; O1-C2-C3-C4 -38°; C10-C11-S12-H26 70°; O1-C2-C14-Cl15 -175°, 0.00
- 2: H20-O1-C2-C3 176°; O1-C2-C3-C4 -38°; C10-C11-S12-H26 -70°; O1-C2-C14-Cl15 -175°, 0.18
- 3: H20-O1-C2-C3 171°; O1-C2-C3-C4 -37°; C10-C11-S12-H26 70°; O1-C2-C14-Cl15 -60°, 0.83
- 4: H20-O1-C2-C3 171°; O1-C2-C3-C4 -38°; C10-C11-S12-H26 -70°; O1-C2-C14-Cl15 -60°, 0.92
- 5: H20-O1-C2-C3 46°; O1-C2-C3-C4 148°; C10-C11-S12-H26 61°; O1-C2-C14-Cl15 68°, 0.97

### O[C@H](c1cnnnc1)N1CCC[C@H](OC(F)(F)F)C1

- 1: H20-O1-C2-C3 -163°; O1-C2-C3-C4 -169°; O1-C2-N9-C10 55°; C12-C13-O14-C15 136°; C13-O14-C15-F16 177°; C2 on N9 equatorial; O14 on C13 equatorial, 0.00
- 2: H20-O1-C2-C3 -162°; O1-C2-C3-C4 -171°; O1-C2-N9-C10 56°; C12-C13-O14-C15 109°; C13-O14-C15-F16 62°; C2 on N9 equatorial; O14 on C13 equatorial, 0.14
- 3: H20-O1-C2-C3 -164°; O1-C2-C3-C4 10°; O1-C2-N9-C10 56°; C12-C13-O14-C15 67°; C13-O14-C15-F16 164°; C2 on N9 equatorial; O14 on C13 equatorial, 0.99
- 4: H20-O1-C2-C3 173°; O1-C2-C3-C4 -28°; O1-C2-N9-C10 -163°; C12-C13-O14-C15 172°; C13-O14-C15-F16 78°; C2 on N9 equatorial; O14 on C13 equatorial, 1.61
- 5: H20-O1-C2-C3 173°; O1-C2-C3-C4 152°; O1-C2-N9-C10 -164°; C12-C13-O14-C15 69°; C13-O14-C15-F16 -77°; C2 on N9 equatorial; O14 on C13 equatorial, 1.75

### O[C@H](c1cnnnc1)N1CCC[C@@H](OC(F)(F)F)C1

- 1: H20-O1-C2-C3 -161°; O1-C2-C3-C4 13°; O1-C2-N9-C10 57°; C12-C13-O14-C15 -113°; C13-O14-C15-F16 178°; C2 on N9 equatorial; O14 on C13 axial, 0.00
- 2: H20-O1-C2-C3 77°; O1-C2-C3-C4 -178°; O1-C2-N9-C10 -63°; C12-C13-O14-C15 -103°; C13-O14-C15-F16 58°; C2 on N9 axial; O14 on C13 axial; hydrogen bond O1-H···O14 1.92 Å, 0.19
- 3: H20-O1-C2-C3 168°; O1-C2-C3-C4 -28°; O1-C2-N9-C10 -162°; C12-C13-O14-C15 -64°; C13-O14-C15-F16 80°; C2 on N9 equatorial; O14 on C13 axial, 0.88
- 4: H20-O1-C2-C3 -81°; O1-C2-C3-C4 175°; O1-C2-N9-C10 66°; C12-C13-O14-C15 -135°; C13-O14-C15-F16 -177°; C2 on N9 axial; O14 on C13 equatorial, 1.58
- 5: H20-O1-C2-C3 61°; O1-C2-C3-C4 -83°; O1-C2-N9-C10 -176°; C12-C13-O14-C15 -134°; C13-O14-C15-F16 -177°; C2 on N9 equatorial; O14 on C13 equatorial, 1.59